Enthalpies of isomers, calculated (isolated molecules, 298.15 K):

C10H13ClO (±0.02 eV)

| isomer | enthalpy above the lowest of these (eV) |
| --- | --- |
| C#CC[C@@H](C=C)OC/C=C/CCl | 3.664 |
| C=C[C@@H](C#CC)OC/C=C/CCl | 3.628 |
| CC(=O)C/C=C/C=C/C=C/CCl | 1.579 |
| ClC[C@@H]1CC[C@@H](c2ccco2)C1 | 0.706 |
| CCC[C@@H](O)c1ccc(Cl)cc1 | 0.159 |
| O[C@@H](CCl)CCc1ccccc1 | 0.089 |
| O[C@@H](CCCl)Cc1ccccc1 | 0.071 |
| Cc1ccc(C[C@@H](O)CCl)cc1 | 0.000 |

C7H11NO4 (±0.01 eV)

| isomer | enthalpy above the lowest of these (eV) |
| --- | --- |
| CC(=O)OCC(=O)/C=C(/O)CN | 0.173 |
| CC(=O)OCC(=O)/C=C(\O)CN | 0.000 |